Calculated conformers (gas phase, atoms numbered as in the SMILES, hydrogens last, ±0.1 kcal/mol):

**CN[C@]1(CC(=O)[C@H]2CCC[C@H](Cl)[C@@]2(C)OC)[C@H](C(=O)OC)[C@]1(Cl)Br**

conformer	shape	ΔE (kcal/mol)
1	C1-N2-C3-C4 -70°; N2-C3-C4-C5 -81°; C3-C4-C5-O6 -93°; C4-C5-C7-C8 84°; C11-C13-O15-C16 -166°; C5 on C7 axial; Cl12 on C11 equatorial; C14 on C13 axial; O15 on C13 equatorial; hydrogen bond N2-H···O19 2.04 Å	0.00
2	C1-N2-C3-C4 66°; N2-C3-C4-C5 32°; C3-C4-C5-O6 -108°; C4-C5-C7-C8 -43°; C11-C13-O15-C16 -73°; C5 on C7 equatorial; Cl12 on C11 axial; C14 on C13 equatorial; O15 on C13 axial	0.02
3	C1-N2-C3-C4 -57°; N2-C3-C4-C5 -64°; C3-C4-C5-O6 -7°; C4-C5-C7-C8 121°; C11-C13-O15-C16 -79°; C5 on C7 axial; Cl12 on C11 equatorial; C14 on C13 axial; O15 on C13 equatorial	3.38
4	C1-N2-C3-C4 -68°; N2-C3-C4-C5 -64°; C3-C4-C5-O6 -57°; C4-C5-C7-C8 82°; C11-C13-O15-C16 -60°; C5 on C7 axial; Cl12 on C11 equatorial; C14 on C13 axial; O15 on C13 equatorial	5.95
5	C1-N2-C3-C4 -68°; N2-C3-C4-C5 -108°; C3-C4-C5-O6 -70°; C4-C5-C7-C8 161°; C11-C13-O15-C16 -75°; hydrogen bond N2-H···O19 2.02 Å	6.91

**CN[C@]1(CC(=O)[C@@H]2CCC[C@H](Cl)[C@@]2(C)OC)[C@H](C(=O)OC)[C@]1(Cl)Br**

conformer	shape	ΔE (kcal/mol)
1	C1-N2-C3-C4 51°; N2-C3-C4-C5 64°; C3-C4-C5-O6 1°; C4-C5-C7-C8 -130°; C11-C13-O15-C16 -93°; C5 on C7 equatorial; Cl12 on C11 equatorial; C14 on C13 axial; O15 on C13 equatorial	0.00
2	C1-N2-C3-C4 -65°; N2-C3-C4-C5 -131°; C3-C4-C5-O6 9°; C4-C5-C7-C8 -140°; C11-C13-O15-C16 44°; C5 on C7 equatorial; Cl12 on C11 equatorial; C14 on C13 axial; O15 on C13 equatorial; hydrogen bond N2-H···O19 2.02 Å	0.79
3	C1-N2-C3-C4 -71°; N2-C3-C4-C5 -64°; C3-C4-C5-O6 -66°; C4-C5-C7-C8 -155°; C11-C13-O15-C16 -59°; C5 on C7 axial; Cl12 on C11 axial; C14 on C13 equatorial; O15 on C13 axial; hydrogen bond N2-H···O19 2.03 Å	0.90
4	C1-N2-C3-C4 61°; N2-C3-C4-C5 68°; C3-C4-C5-O6 113°; C4-C5-C7-C8 -109°; C11-C13-O15-C16 -98°; C5 on C7 equatorial; Cl12 on C11 equatorial; C14 on C13 axial; O15 on C13 equatorial; hydrogen bond N2-H···O15 2.04 Å	3.16
5	C1-N2-C3-C4 -64°; N2-C3-C4-C5 -148°; C3-C4-C5-O6 9°; C4-C5-C7-C8 -140°; C11-C13-O15-C16 43°; C5 on C7 equatorial; Cl12 on C11 equatorial; C14 on C13 axial; O15 on C13 equatorial	3.63